**Effects of one substituent (computed, isolated molecules, 298.15 K, ±0.5 kcal/mol)**

Bond dissociation enthalpy:

substituent: molecule, product, bond dissociation enthalpy (kcal/mol)
acetamido: CC(=O)NCC(C)(C)Cl, [CH2]NC(C)=O + C[C](C)Cl, 82.9
acetoxy: CC(=O)OCC(C)(C)Cl, [CH2]OC(C)=O + C[C](C)Cl, 86.4
cyclopropyl: CC(C)(Cl)CC1CC1, C[C](C)Cl + [CH2]C1CC1, 84.3
trifluoromethyl: CC(C)(Cl)CC(F)(F)F, C[C](C)Cl + [CH2]C(F)(F)F, 86.9
hydroxymethyl: CC(C)(Cl)CCO, C[C](C)Cl + [CH2]CO, 86.6

Loss of hydrogen from the alcohol:

substituent: molecule, product, reaction enthalpy (kcal/mol)
methoxycarbonyl: COC(=O)COC(=O)C(N)O, COC(=O)COC(=O)C(N)=O + [H][H], 4.8
tert-butyl: CC(C)(C)COC(=O)C(N)O, CC(C)(C)COC(=O)C(N)=O + [H][H], 4.4
mercapto: NC(O)C(=O)OCS, NC(=O)C(=O)OCS + [H][H], 4.9
phenyl: NC(O)C(=O)OCc1ccccc1, NC(=O)C(=O)OCc1ccccc1 + [H][H], 4.8
nitro: NC(O)C(=O)OC[N+](=O)[O-], NC(=O)C(=O)OC[N+](=O)[O-] + [H][H], 5.0

Oxime formation with NO:

substituent: molecule, product, reaction enthalpy (kcal/mol)
H: NC(=O)C=O, NC(=O)C=NO + O, -15.3
vinyl: C=CC(=O)C(N)=O, C=CC(=NO)C(N)=O + O, -11.6
cyclopropyl: NC(=O)C(=O)C1CC1, NC(=O)C(=NO)C1CC1 + O, -8.2
carboxymethyl: NC(=O)C(=O)CC(=O)O, NC(=O)C(CC(=O)O)=NO + O, -13.6
dihydroxyboryl: NC(=O)C(=O)B(O)O, NC(=O)C(=NO)B(O)O + O, -20.4